# Computed tautomers (isolated molecules, 298.15 K, ±1.4 to 3 kJ/mol)

tautomer A,tautomer B,ΔH (A to B) (kJ/mol),ΔG (A to B) (kJ/mol)
C=C(O)Oc1cccc(NCOC)c1,COCNc1cccc(OC(C)=O)c1,-102,-105
COC=C(S)OC,COCC(=S)OC,-56,-54
N=NC=CC=C1C=CNC=C1,NN=CC=Cc1ccncc1,-81,-81
CC(O)=Nc1scnc1N(CC#N)COCF,CC(=O)Nc1scnc1N(CC#N)COCF,-46,-50
C=C(O)Nc1scnc1N(CC#N)COCF,CC(=O)Nc1scnc1N(CC#N)COCF,-114,-115
FC(F)(F)c1ncc(Cl)[nH]1,FC(F)(F)c1nc(Cl)c[nH]1,-7,-7
COC1=C(O)OC(Cc2ccccc2)C1,COC1CC(Cc2ccccc2)OC1=O,-116,-112
CON1CC(S(C)(=O)=O)C=C1O,CON1CC(S(C)(=O)=O)CC1=O,-70,-70
CC(O)=Nc1csc(F)n1,CC(=O)Nc1csc(F)n1,-32,-36
C=C(O)Nc1csc(F)n1,CC(=O)Nc1csc(F)n1,-106,-108